## Conformers (calculated, gas phase, atoms numbered as in the SMILES, hydrogens last, machine-learned potential, ±0.004 eV)

### CP(C)[C@H]1CCN[C@@H](NN)[C@H]1S(=O)(=O)NC(N)=O

conformer: shape | energy above the lowest (eV)
- 1: C1-P2-C4-C5 72°; N7-C8-N9-N10 -164°; C8-N9-N10-H33 -146°; C8-C11-S12-O13 178°; C11-S12-N15-C16 -68°; P2 on C4 equatorial; N9 on C8 equatorial; S12 on C11 axial; hydrogen bond N7-H···O14 2.18 Å; hydrogen bond N10-H···O18 2.26 Å; hydrogen bond N17-H···O13 2.01 Å | 0.000
- 2: C1-P2-C4-C5 161°; N7-C8-N9-N10 -52°; C8-N9-N10-H33 30°; C8-C11-S12-O13 82°; C11-S12-N15-C16 63°; P2 on C4 equatorial; N9 on C8 equatorial; S12 on C11 axial; hydrogen bond N9-H···O14 2.11 Å | 0.343

### CP(C)[C@H]1CCN[C@H]1CN1CCc2[nH]ncc21

- 1: C1-P2-C4-C5 67°; N7-C8-C9-N10 -168°; C8-C9-N10-C11 -158° | 0.000
- 2: C1-P2-C4-C5 70°; N7-C8-C9-N10 -54°; C8-C9-N10-C11 169° | 0.009
- 3: C1-P2-C4-C5 170°; N7-C8-C9-N10 -55°; C8-C9-N10-C11 -72° | 0.014
- 4: C1-P2-C4-C5 61°; N7-C8-C9-N10 -163°; C8-C9-N10-C11 81° | 0.066
- 5: C1-P2-C4-C5 172°; N7-C8-C9-N10 -72°; C8-C9-N10-C11 78° | 0.071

### CP(C)[C@H]1CCN[C@@H]1CN1CCc2[nH]ncc21

- 1: C1-P2-C4-C5 69°; N7-C8-C9-N10 -62°; C8-C9-N10-C11 -148° | 0.000
- 2: C1-P2-C4-C5 172°; N7-C8-C9-N10 73°; C8-C9-N10-C11 -79° | 0.002
- 3: C1-P2-C4-C5 168°; N7-C8-C9-N10 176°; C8-C9-N10-C11 -83° | 0.008
- 4: C1-P2-C4-C5 -53°; N7-C8-C9-N10 58°; C8-C9-N10-C11 70° | 0.013
- 5: C1-P2-C4-C5 -40°; N7-C8-C9-N10 -176°; C8-C9-N10-C11 -71° | 0.048

### CP(C)[C@H]1CCN[C@H]1NC(=O)N(c1nnn[nH]1)C(F)F

- 1: C1-P2-C4-C5 156°; N7-C8-N9-C10 -154°; C8-N9-C10-O11 5°; N9-C10-N12-C13 8°; C10-N12-C13-N14 -12°; hydrogen bond N9-H···N14 1.91 Å | 0.000
- 2: C1-P2-C4-C5 70°; N7-C8-N9-C10 -131°; C8-N9-C10-O11 0°; N9-C10-N12-C13 175°; C10-N12-C13-N14 -179°; hydrogen bond N17-H···O11 2.01 Å | 0.035
- 3: C1-P2-C4-C5 165°; N7-C8-N9-C10 -136°; C8-N9-C10-O11 0°; N9-C10-N12-C13 31°; C10-N12-C13-N14 -158° | 0.169
- 4: C1-P2-C4-C5 -49°; N7-C8-N9-C10 -167°; C8-N9-C10-O11 8°; N9-C10-N12-C13 8°; C10-N12-C13-N14 -4°; hydrogen bond N9-H···N14 1.87 Å | 0.180
- 5: C1-P2-C4-C5 -49°; N7-C8-N9-C10 -172°; C8-N9-C10-O11 -2°; N9-C10-N12-C13 -179°; C10-N12-C13-N14 178°; hydrogen bond N17-H···O11 2.01 Å | 0.203